## Proton affinities (computed, isolated molecules, 298.15 K, machine-learned potential, ±0.6 kcal/mol)

### Oc1c[nH]c2cc(C3CC3)ccc12

ion formed: atom, proton affinity (kcal/mol)
- [OH2+]c1c[nH]c2cc(C3CC3)ccc12: O, 185.3

### Cc1cc(C#Cc2ccccn2)cc2c1CNCC2

- Cc1cc(C#Cc2cccc[nH+]2)cc2c1CNCC2: N, 232.3
- Cc1cc(C#Cc2ccccn2)cc2c1C[NH2+]CC2: N, 227.3

### CC(=O)Nc1cccc(NCOC(C)=O)c1

- CC(=O)Nc1cccc([NH2+]COC(C)=O)c1: N, 220.2
- CC(=O)OCNc1cccc(NC(C)=[OH+])c1: O, 219.3
- CC(=O)Nc1cccc(NCOC(C)=[OH+])c1: O, 211.9

### C#CC1CC(C=Cc2ccc3ccc(C#N)cc3n2)CS1

- C#CC1CC(C=Cc2ccc3ccc(C#N)cc3[nH+]2)CS1: N, 225.9
- C#CC1CC(C=Cc2ccc3ccc(C#N)cc3n2)C[SH+]1: S, 201.9
- C#CC1CC(C=Cc2ccc3ccc(C#[NH+])cc3n2)CS1: N, 198.0

### C=CCC=NCC1CC1

- C=CCC=[NH+]CC1CC1: N, 230.6

### SC1CCN(c2ccccc2)CC1

- SC1CC[NH+](c2ccccc2)CC1: N, 228.2
- [SH2+]C1CCN(c2ccccc2)CC1: S, 193.5

### CP(C)(=O)c1cccc(-c2ccc(N)cc2)c1

- CP(C)(=[OH+])c1cccc(-c2ccc(N)cc2)c1: O, 227.1
- CP(C)(=O)c1cccc(-c2ccc([NH3+])cc2)c1: N, 212.3

### N#CCCC(=O)C=C(O)C1CCC1

- N#CCCC(=[OH+])C=C(O)C1CCC1: O, 206.7
- [NH+]#CCCC(=O)C=C(O)C1CCC1: N, 192.1

### O=[N+]([O-])c1ccc(C(O)C=CC2CO2)cc1

- O=[N+]([O-])c1ccc(C(O)C=CC2C[OH+]2)cc1: O, 203.3

### [SiH3]C(Br)Cc1ccncc1

- [SiH3]C(Br)Cc1cc[nH+]cc1: N, 226.3

### CC(=O)OCN=CCC(C)(C)C

- CC(=O)OC[NH+]=CCC(C)(C)C: N, 226.6
- CC(=O)[OH+]CN=CCC(C)(C)C: O, 185.7

### CC(Cc1ccccc1)OS(C)(=O)=O

- CC(Cc1ccccc1)OS(C)(=O)=[OH+]: O, 202.5
- CC(Cc1ccccc1)[OH+]S(C)(=O)=O: O, 186.7